Reaction enthalpies from bond strengths, calculated (gas phase, 298.15 K, bond dissociation enthalpies in kcal/mol, ±0.4 kcal/mol)

NC1C=CC1 + O (water) → OC1C=CC1 + N (ammonia): ΔH 2.5 kcal/mol
  broken: C-N in NC1C=CC1 78.2, O-H in O (water) 118.6
  formed: C-O in OC1C=CC1 87.1, N-H in N (ammonia) 107.2

NCC1C=C(CCl)C1 + S (hydrogen sulfide) → SCCl + NCC1C=CC1: ΔH 10.2 kcal/mol
  broken: C-C in NCC1C=C(CCl)C1 101.5, S-H in S (hydrogen sulfide) 90.9
  formed: C-S in SCCl 71.1, C-H in NCC1C=CC1 111.1